**Electron affinities of radicals, computed (gas phase, 298.15 K, machine-learned potential, ±1.8 kJ/mol)**

radical	anion	electron affinity (kJ/mol)
CC=CCC[O]	CC=CCC[O-]	183
CC=CO[O]	CC=CO[O-]	159
CC=COS([O])(=O)=O	CC=COS(=O)(=O)[O-]	482